# Calculated reaction enthalpies from bond strengths (gas phase, 298.15 K, bond dissociation enthalpies in kJ/mol, machine-learned potential, ±2 kJ/mol)

O=C(O)C1CCCC1Cl + hydrogen peroxide, OO -> water, O + O=C(O)C1(O)CCCC1Cl; broken H-C in O=C(O)C1CCCC1Cl 374, O-O in hydrogen peroxide, OO 210; formed H-O in water, O 496, C-O in O=C(O)C1(O)CCCC1Cl 364; ΔH 584 - 860 = -276 kJ/mol

CCc1ccc(CN)nn1 + hydrogen bromide, Br -> CCc1ccc(Br)nn1 + methylamine, CN; broken C-C in CCc1ccc(CN)nn1 393, Br-H in hydrogen bromide, Br 365; formed C-Br in CCc1ccc(Br)nn1 325, C-H in methylamine, CN 388; ΔH 758 - 713 = 45 kJ/mol

CCCC(=O)C=CCO + hydrogen, [H][H] -> CC(=O)C=CCO + ethane, CC; broken C-C in CCCC(=O)C=CCO 349, H-H in hydrogen, [H][H] 435; formed C-H in CC(=O)C=CCO 402, C-H in ethane, CC 423; ΔH 784 - 825 = -41 kJ/mol

CC(C)CC(N)CC1CC1 + water, O -> hydroxymethylcyclopropane, OCC1CC1 + CC(C)CCN; broken C-C in CC(C)CC(N)CC1CC1 334, O-H in water, O 496; formed C-O in hydroxymethylcyclopropane, OCC1CC1 385, C-H in CC(C)CCN 382; ΔH 830 - 767 = 63 kJ/mol